Computed isomers (gas phase, 298.15 K, ±0.03 eV):

C8H7F:

| isomer | ΔH relative to the lowest isomer listed (eV) |
| --- | --- |
| C=Cc1cccc(F)c1 | 0.000 |
| C=Cc1ccc(F)cc1 | 0.006 |
| C=Cc1ccccc1F | 0.017 |
| F/C=C\c1ccccc1 | 0.060 |
| F[C@H]1C=CC2=CC=C[C@@H]21 | 1.077 |
| C#C[C@@H]1C=C[C@@H](F)C=C1 | 2.248 |
| C#C/C=C/C=C/C=C\F | 2.637 |

C7H13NO3S:

| isomer | ΔH relative to the lowest isomer listed (eV) |
| --- | --- |
| CC(=O)CCN(C=O)C[S@](C)=O | 0.000 |
| C=CCCN(C=O)CS(C)(=O)=O | 0.235 |
| CC(=O)CCC(=N)OC[S@](C)=O | 0.422 |
| C=C(C)CC(=N)OCS(C)(=O)=O | 0.577 |
| CS(=O)(=O)COC(=N)CC1CC1 | 0.994 |

C13H23NO3S:

| isomer | ΔH relative to the lowest isomer listed (eV) |
| --- | --- |
| C[C@H]1C[C@H](C(=O)CS(N)(=O)=O)C[C@H]2CCCC[C@@H]21 | 0.000 |
| N[C@H]1CCO[C@H]1SCC(=O)[C@H]1CC[C@H](CCO)C1 | 1.160 |
| CC(C)[C@]12CC[C@H]1C[C@@H]1C[C@@H](S(C)(=O)=O)O[C@@H]1N2 | 1.517 |

C11H16O5S:

| isomer | ΔH relative to the lowest isomer listed (eV) |
| --- | --- |
| COc1ccc(COCOCS(C)(=O)=O)cc1 | 0.000 |
| COC(COc1ccccc1)(OC)S(C)(=O)=O | 0.100 |